# Bond dissociation enthalpies (computed, gas phase, 298.15 K, some bonds left out, from a machine-learned potential, ±2 kJ/mol)

## Nc1cnc(Cl)cn1

| bond | radicals formed | bond dissociation enthalpy (kJ/mol) |
| --- | --- | --- |
| C-Cl | Nc1cn[c]cn1 + chlorine atom, [Cl] | 391 |
| N-H | [NH]c1cnc(Cl)cn1 + hydrogen atom, [H] | 395 |
| C-N | amino radical, [NH2] + Clc1cn[c]cn1 | 444 |
| C-H | Nc1[c]nc(Cl)cn1 + hydrogen atom, [H] | 447 |
| C-H | Nc1cnc(Cl)[c]n1 + hydrogen atom, [H] | 456 |

## NC(C=O)c1cscn1

| bond | radicals formed | bond dissociation enthalpy (kJ/mol) |
| --- | --- | --- |
| C-C | N[CH]c1cscn1 + formyl radical, [CH]=O | 272 |
| C-N | amino radical, [NH2] + O=C[CH]c1cscn1 | 289 |
| C-H | N[C](C=O)c1cscn1 + hydrogen atom, [H] | 291 |
| C-C | N[CH]C=O + [c]1cscn1 | 343 |
| C-H | NC([C]=O)c1cscn1 + hydrogen atom, [H] | 380 |
| N-H | [NH]C(C=O)c1cscn1 + hydrogen atom, [H] | 424 |
| C-H | NC(C=O)c1cs[c]n1 + hydrogen atom, [H] | 468 |
| C-H | NC(C=O)c1[c]scn1 + hydrogen atom, [H] | 503 |

## C=CCC(=O)SCCO

| bond | radicals formed | bond dissociation enthalpy (kJ/mol) |
| --- | --- | --- |
| C-C | allyl radical, [CH2]C=C + O=[C]SCCO | 285 |
| C-S | C=CC[C]=O + OCC[S] | 316 |
| C-S | C=CCC(=O)[S] + [CH2]CO | 333 |
| C-H | C=C[CH]C(=O)SCCO + hydrogen atom, [H] | 337 |
| C-C | [CH2]SC(=O)CC=C + [CH2]O | 344 |
| C-H | C=CCC(=O)SC[CH]O + hydrogen atom, [H] | 382 |
| C-O | [CH2]CSC(=O)CC=C + hydroxyl radical, [OH] | 395 |
| C-C | vinyl radical, [CH]=C + [CH2]C(=O)SCCO | 398 |
| C-H | C=CCC(=O)S[CH]CO + hydrogen atom, [H] | 404 |
| O-H | C=CCC(=O)SCC[O] + hydrogen atom, [H] | 444 |
| C-H | C=[C]CC(=O)SCCO + hydrogen atom, [H] | 452 |
| C-H | [CH]=CCC(=O)SCCO + hydrogen atom, [H] | 467 |

## CCN=CCC(C)C

| bond | radicals formed | bond dissociation enthalpy (kJ/mol) |
| --- | --- | --- |
| C-N | ethyl radical, [CH2]C + CC(C)CC=[N] | 312 |
| C-C | [CH2]C=NCC + isopropyl radical, C[CH]C | 322 |
| C-C | methyl radical, [CH3] + [CH2]N=CCC(C)C | 331 |
| C-H | C[CH]N=CCC(C)C + hydrogen atom, [H] | 360 |
| C-H | CCN=C[CH]C(C)C + hydrogen atom, [H] | 368 |
| C-C | C[CH]CC=NCC + methyl radical, [CH3] | 371 |
| C-C | [CH]=NCC + [CH2]C(C)C | 377 |
| C-H | CCN=[C]CC(C)C + hydrogen atom, [H] | 404 |
| C-H | CCN=CC[C](C)C + hydrogen atom, [H] | 407 |
| C-H | [CH2]C(C)CC=NCC + hydrogen atom, [H] | 426 |
| C-H | [CH2]CN=CCC(C)C + hydrogen atom, [H] | 427 |

## NC(CCCO)B(O)O

| bond | radicals formed | bond dissociation enthalpy (kJ/mol) |
| --- | --- | --- |
| C-C | N[CH]B(O)O + [CH2]CCO | 299 |
| C-N | amino radical, [NH2] + OCCC[CH]B(O)O | 335 |
| C-H | N[C](CCCO)B(O)O + hydrogen atom, [H] | 339 |
| C-C | [CH2]CC(N)B(O)O + [CH2]O | 356 |
| C-C | [CH2]C(N)B(O)O + [CH2]CO | 365 |
| C-B | N[CH]CCCO + O[B]O | 391 |
| C-O | [CH2]CCC(N)B(O)O + hydroxyl radical, [OH] | 393 |
| C-H | NC(CC[CH]O)B(O)O + hydrogen atom, [H] | 398 |
| C-H | NC([CH]CCO)B(O)O + hydrogen atom, [H] | 407 |
| C-H | NC(C[CH]CO)B(O)O + hydrogen atom, [H] | 410 |
| N-H | [NH]C(CCCO)B(O)O + hydrogen atom, [H] | 414 |
| O-H | NC(CCC[O])B(O)O + hydrogen atom, [H] | 437 |
| O-H | NC(CCCO)B([O])O + hydrogen atom, [H] | 453 |
| B-O | NC([B]O)CCCO + hydroxyl radical, [OH] | 632 |

## C=CCCC(=O)OO

| bond | radicals formed | bond dissociation enthalpy (kJ/mol) |
| --- | --- | --- |
| O-O | C=CCCC([O])=O + hydroxyl radical, [OH] | 194 |
| C-C | allyl radical, [CH2]C=C + [CH2]C(=O)OO | 301 |
| C-O | C=CCC[C]=O + [O]O | 346 |
| C-H | C=C[CH]CC(=O)OO + hydrogen atom, [H] | 361 |
| C-H | C=CC[CH]C(=O)OO + hydrogen atom, [H] | 397 |
| O-H | C=CCCC(=O)O[O] + hydrogen atom, [H] | 407 |
| C-C | vinyl radical, [CH]=C + [CH2]CC(=O)OO | 423 |
| C-H | C=[C]CCC(=O)OO + hydrogen atom, [H] | 453 |
| C-H | [CH]=CCCC(=O)OO + hydrogen atom, [H] | 464 |

## C#CCCOC=CN

| bond | radicals formed | bond dissociation enthalpy (kJ/mol) |
| --- | --- | --- |
| C-O | C#CC[CH2] + NC=C[O] | 210 |
| C-C | C#C[CH2] + [CH2]OC=CN | 318 |
| N-H | C#CCCOC=C[NH] + hydrogen atom, [H] | 352 |
| C-H | C#C[CH]COC=CN + hydrogen atom, [H] | 377 |
| C-H | C#CC[CH]OC=CN + hydrogen atom, [H] | 404 |
| C-O | C#CCC[O] + [CH]=CN | 416 |
| C-N | [CH]=COCCC#C + amino radical, [NH2] | 421 |
| C-H | C#CCCOC=[C]N + hydrogen atom, [H] | 443 |
| C-H | C#CCCO[C]=CN + hydrogen atom, [H] | 459 |
| C-C | [C]#C + [CH2]COC=CN | 527 |
| C-H | [C]#CCCOC=CN + hydrogen atom, [H] | 558 |

## CN(C)CC(C)(C)C=O

| bond | radicals formed | bond dissociation enthalpy (kJ/mol) |
| --- | --- | --- |
| C-C | [CH2]N(C)C + C[C](C)C=O | 278 |
| C-C | C[C](C=O)CN(C)C + methyl radical, [CH3] | 317 |
| C-N | methyl radical, [CH3] + C[N]CC(C)(C)C=O | 320 |
| C-N | C[N]C + [CH2]C(C)(C)C=O | 327 |
| C-C | C[C](C)CN(C)C + formyl radical, [CH]=O | 333 |
| C-H | CN(C)CC(C)(C)[C]=O + hydrogen atom, [H] | 372 |
| C-H | CN(C)[CH]C(C)(C)C=O + hydrogen atom, [H] | 381 |
| C-H | [CH2]N(C)CC(C)(C)C=O + hydrogen atom, [H] | 387 |
| C-H | [CH2]C(C)(C=O)CN(C)C + hydrogen atom, [H] | 424 |